## Enthalpies of isomers of C7H15NO2S2, calculated (isolated molecules, 298.15 K, ±0.9 kJ/mol)

isomer: relative enthalpy (kJ/mol)
NCS(=O)(=O)[C@H]1CCC[C@H](S)C1: 0.0
NCS(=O)(=O)[C@H]1CCC[C@@H](S)C1: 0.5